# Calculated conformers (isolated molecules, atoms numbered as in the SMILES, hydrogens last, ±0.1 kcal/mol)

## C=C[C@H]1CCS[C@H](NC[C@H]2CNC[C@@H]3NCC[C@H]3C2)C1

conformer	shape	energy above the lowest (kcal/mol)
1	C1-C2-C3-C4 -120°; S6-C7-N8-C9 167°; C7-N8-C9-C10 -179°; N8-C9-C10-C11 177°; C2 on C3 equatorial; N8 on C7 axial	0.00
2	C1-C2-C3-C4 -6°; S6-C7-N8-C9 160°; C7-N8-C9-C10 163°; N8-C9-C10-C11 -61°; C2 on C3 equatorial; N8 on C7 axial	0.56
3	C1-C2-C3-C4 -4°; S6-C7-N8-C9 72°; C7-N8-C9-C10 -158°; N8-C9-C10-C11 54°; C2 on C3 equatorial; N8 on C7 axial	0.63
4	C1-C2-C3-C4 -4°; S6-C7-N8-C9 170°; C7-N8-C9-C10 -169°; N8-C9-C10-C11 176°; C2 on C3 equatorial; N8 on C7 axial	1.54
5	C1-C2-C3-C4 118°; S6-C7-N8-C9 65°; C7-N8-C9-C10 -107°; N8-C9-C10-C11 177°; C2 on C3 equatorial; N8 on C7 axial	3.38

## C=C[C@H]1CCS[C@@H]1NCc1c[nH]cc1C(F)F

conformer	shape	energy above the lowest (kcal/mol)
1	C1-C2-C3-C4 5°; S6-C7-N8-C9 62°; C7-N8-C9-C10 68°; N8-C9-C10-C11 -119°; C13-C14-C15-F16 -4°	0.00
2	C1-C2-C3-C4 121°; S6-C7-N8-C9 -47°; C7-N8-C9-C10 -173°; N8-C9-C10-C11 -119°; C13-C14-C15-F16 -1°	0.69
3	C1-C2-C3-C4 128°; S6-C7-N8-C9 64°; C7-N8-C9-C10 53°; N8-C9-C10-C11 -101°; C13-C14-C15-F16 121°	1.93
4	C1-C2-C3-C4 17°; S6-C7-N8-C9 156°; C7-N8-C9-C10 174°; N8-C9-C10-C11 126°; C13-C14-C15-F16 125°	2.19
5	C1-C2-C3-C4 -101°; S6-C7-N8-C9 -59°; C7-N8-C9-C10 177°; N8-C9-C10-C11 -120°; C13-C14-C15-F16 -4°	2.43

## C=CC1CCSCC1

conformer	shape	energy above the lowest (kcal/mol)
1	C1-C2-C3-C4 118°; C2 on C3 equatorial	0.00
2	C1-C2-C3-C4 -117°; C2 on C3 axial	1.73
3	C1-C2-C3-C4 -10°; C2 on C3 axial	1.80
4	C1-C2-C3-C4 -120°	5.14
5	C1-C2-C3-C4 -126°	5.42

## C=C[C@H]1CCSC[C@]1(C(=O)Oc1ncnnc1Cl)[C@@](C)(CF)CCl

conformer	shape	energy above the lowest (kcal/mol)
1	C1-C2-C3-C4 105°; C7-C8-C9-O10 145°; C8-C9-O11-C12 -174°; C9-O11-C12-N13 116°; C7-C8-C19-C20 -77°; C2 on C3 equatorial; C9 on C8 axial; C19 on C8 equatorial	0.00
2	C1-C2-C3-C4 101°; C7-C8-C9-O10 -46°; C8-C9-O11-C12 -174°; C9-O11-C12-N13 71°; C7-C8-C19-C20 37°; C2 on C3 equatorial; C9 on C8 axial; C19 on C8 equatorial	0.83
3	C1-C2-C3-C4 -31°; C7-C8-C9-O10 125°; C8-C9-O11-C12 166°; C9-O11-C12-N13 -106°; C7-C8-C19-C20 36°; C2 on C3 equatorial; C9 on C8 axial; C19 on C8 equatorial	3.38
4	C1-C2-C3-C4 -20°; C7-C8-C9-O10 -38°; C8-C9-O11-C12 177°; C9-O11-C12-N13 -116°; C7-C8-C19-C20 -76°; C2 on C3 equatorial; C9 on C8 axial; C19 on C8 equatorial	3.96
5	C1-C2-C3-C4 -19°; C7-C8-C9-O10 -37°; C8-C9-O11-C12 -175°; C9-O11-C12-N13 48°; C7-C8-C19-C20 -77°; C2 on C3 equatorial; C9 on C8 axial; C19 on C8 equatorial	4.59

## C=C[C@H]1CCSC[C@@]1(C(=O)Oc1ncnnc1Cl)[C@@](C)(CF)CCl

conformer	shape	energy above the lowest (kcal/mol)
1	C1-C2-C3-C4 102°; C7-C8-C9-O10 -154°; C8-C9-O11-C12 172°; C9-O11-C12-N13 -106°; C7-C8-C19-C20 166°; C2 on C3 axial; C9 on C8 axial; C19 on C8 equatorial	0.00
2	C1-C2-C3-C4 100°; C7-C8-C9-O10 21°; C8-C9-O11-C12 173°; C9-O11-C12-N13 -65°; C7-C8-C19-C20 -83°; C2 on C3 axial; C9 on C8 axial; C19 on C8 equatorial	0.89
3	C1-C2-C3-C4 99°; C7-C8-C9-O10 23°; C8-C9-O11-C12 -168°; C9-O11-C12-N13 102°; C7-C8-C19-C20 -84°; C2 on C3 axial; C9 on C8 axial; C19 on C8 equatorial	0.90
4	C1-C2-C3-C4 95°; C7-C8-C9-O10 33°; C8-C9-O11-C12 -164°; C9-O11-C12-N13 61°; C7-C8-C19-C20 -44°; C2 on C3 axial; C9 on C8 axial; C19 on C8 equatorial	2.28
5	C1-C2-C3-C4 104°; C7-C8-C9-O10 -158°; C8-C9-O11-C12 -164°; C9-O11-C12-N13 47°; C7-C8-C19-C20 -75°; C2 on C3 axial; C9 on C8 axial; C19 on C8 equatorial	3.21

## C=C[C@H]1CCSC[C@H]1NC[C@H]1N[C@H]1C(=O)Nc1ccccn1

conformer	shape	energy above the lowest (kcal/mol)
1	C1-C2-C3-C4 139°; C7-C8-N9-C10 -160°; C8-N9-C10-C11 178°; N9-C10-C11-N12 71°; N12-C13-C14-O15 176°; C2 on C3 equatorial; N9 on C8 axial; hydrogen bond N16-H···N12 2.16 Å	0.00
2	C1-C2-C3-C4 -6°; C7-C8-N9-C10 -69°; C8-N9-C10-C11 -171°; N9-C10-C11-N12 64°; N12-C13-C14-O15 175°; C2 on C3 equatorial; N9 on C8 axial; hydrogen bond N16-H···N12 2.16 Å	0.21
3	C1-C2-C3-C4 124°; C7-C8-N9-C10 -124°; C8-N9-C10-C11 -167°; N9-C10-C11-N12 80°; N12-C13-C14-O15 175°; C2 on C3 equatorial; N9 on C8 axial; hydrogen bond N16-H···N12 2.17 Å	0.68
4	C1-C2-C3-C4 3°; C7-C8-N9-C10 -79°; C8-N9-C10-C11 -77°; N9-C10-C11-N12 93°; N12-C13-C14-O15 11°; C2 on C3 equatorial; N9 on C8 axial; hydrogen bond N12-H···O15 2.28 Å	2.07
5	C1-C2-C3-C4 109°; C7-C8-N9-C10 -84°; C8-N9-C10-C11 -175°; N9-C10-C11-N12 79°; N12-C13-C14-O15 11°; C2 on C3 axial; N9 on C8 equatorial; hydrogen bond N12-H···O15 2.27 Å	3.32